Proton affinities (calculated, gas phase, 298.15 K, ±2 kJ/mol):

CC(C)c1ccc2ccc(C3CC3)cc2n1

ion formed: atom, proton affinity (kJ/mol)
CC(C)c1ccc2ccc(C3CC3)cc2[nH+]1: N, 990.2

C#CCCC(C#N)C(C)C

C#CCCC(C#[NH+])C(C)C: N, 819.1